# Geometry, calculated (gas phase, Å, at the energy minimum)

## C=C[C@H](N/C=C/[Si](C)(C)C)C(=C)C, C11H21NSi

34
C=C[C@H](N/C=C/[Si](C)(C)C)C(=C)C
H -0.7621 -3.6340 -0.5905
N 1.0539 -0.7687 1.3469
H -4.1899 2.1153 -0.5418
C -1.2617 3.3990 -0.9321
C -2.0546 2.6064 1.9070
C 0.8366 -2.2710 -0.6105
C 1.6960 -1.2742 0.1490
H -3.8185 0.5263 0.1353
C 4.1812 -1.5800 0.0536
H -2.4064 1.8150 2.5706
C -0.1816 -2.9096 -0.0363
H 4.2810 -0.7649 -0.6510
H 2.2945 -2.7641 -2.1066
H 0.6443 -3.2704 -2.4988
Si -1.8101 1.9815 0.1604
H 1.1125 -1.5690 -2.6136
H 1.6664 -0.6889 2.1404
H 1.9186 -0.4388 -0.5301
H -0.1136 0.6856 2.2165
C -3.4353 1.3280 -0.4973
H -2.8001 3.4034 1.9198
H -1.1315 3.0131 2.3230
H 5.0824 -2.0968 0.3501
H -0.4592 -2.7043 0.9874
H -2.0271 4.1752 -0.9871
C -0.5359 0.6459 0.1459
H -0.3456 3.8529 -0.5519
H -3.3146 0.9255 -1.5045
C 2.9911 -1.9330 0.5341
C 0.1084 0.2356 1.2548
H -1.0642 3.0547 -1.9487
H -0.2987 0.1496 -0.7916
H 2.9029 -2.7575 1.2343
C 1.2411 -2.4879 -2.0365

Rotational constants (GHz): 1.131, 0.318, 0.297

## C=C[C@H](N/C=C\[Si](C)(C)C)C(=C)C, C11H21NSi

34
C=C[C@H](N/C=C\[Si](C)(C)C)C(=C)C
H -3.5991 -0.5945 0.1380
C 0.9987 1.6749 -2.5069
H 1.3250 -0.0027 -3.7152
H -2.5679 0.5382 -0.7270
C -1.1805 2.1177 1.7968
H -2.3545 0.1790 4.1402
H -3.4397 -0.8679 3.2264
H -3.7740 0.8599 3.3455
H 1.0935 2.3744 -3.3243
C -3.0991 0.3719 0.2123
C 1.1185 0.3651 -2.7172
H -0.6123 -1.6422 2.3865
H 3.4642 0.5563 -1.1685
C 3.3770 -0.4156 -0.6820
H 4.3586 -0.8829 -0.6489
H -0.5251 2.3066 0.9446
H 1.9729 -3.1218 -2.3584
C 2.4011 -1.2876 -1.4107
C 1.0219 -0.7099 -1.6682
N 0.4445 -0.1791 -0.4440
H -0.5749 2.2138 2.6988
C -0.6686 -0.9006 1.5970
H -1.9403 2.9013 1.8141
C 2.7063 -2.5093 -1.8511
H 0.4032 -1.5173 -2.0820
H 3.0409 -0.2298 0.3382
H -0.3308 0.4421 -0.6197
C -2.9782 0.1204 3.2471
H 0.9795 -1.8461 0.6515
H 0.8195 2.0815 -1.5211
H 3.6962 -2.9229 -1.7168
C 0.2570 -1.0368 0.6271
Si -1.9664 0.4196 1.7070
H -3.8668 1.1441 0.2909

Rotational constants (GHz): 1.189, 0.343, 0.312

## C=C[C@H](N/C=C/[Si](C)(C)C)C(C)(C)C, C12H25NSi

39
C=C[C@H](N/C=C/[Si](C)(C)C)C(C)(C)C
N -0.4847 -0.8044 -0.6895
C -0.5244 1.6307 -2.2092
H 2.7243 -0.9553 3.3070
H -2.2658 -2.3345 0.3826
H -4.2005 -1.3299 -1.9845
C 1.3327 0.2340 0.5758
H 4.2081 0.0028 3.3514
C -3.9691 0.6058 -0.1843
C -1.4970 0.1787 -0.3882
Si 3.0869 0.1993 1.1416
C 0.8167 -0.6893 -0.2599
H -4.0102 -2.0512 0.4551
H 2.6397 0.7926 3.5091
C 3.1748 -0.0107 2.9998
H 3.5406 -2.1826 0.5725
C -1.3604 1.4515 -1.1898
H 1.4473 -1.4834 -0.6462
H 5.0296 -1.2470 0.6535
C 3.9903 -1.2207 0.3219
H -4.0367 1.3572 -0.9697
H -0.6273 -1.3565 -1.5151
H 3.9931 -1.1194 -0.7644
H -4.9462 0.1308 -0.0944
C -3.0316 -1.5756 0.5326
H 3.4056 2.6576 1.1378
H 0.6825 1.0371 0.9125
H -2.9780 -0.2490 -2.6603
H 4.9606 1.8306 1.0629
H 3.9521 1.9569 -0.3826
H 0.1496 0.8485 -2.5308
C 3.9323 1.8089 0.6978
H -2.9255 -1.1836 1.5455
H -0.4808 2.5749 -2.7324
H -1.9916 2.2754 -0.8784
H -1.3678 0.4432 0.6673
C -3.1630 -1.0058 -1.8976
H -3.7540 1.1114 0.7589
H -2.5412 -1.8766 -2.1125
C -2.9109 -0.4527 -0.4957

Rotational constants (GHz): 1.104, 0.259, 0.245